Calculated electron affinities of radicals (isolated molecules, 298.15 K, ±0.7 kcal/mol)

| radical | anion | electron affinity (kcal/mol) |
| --- | --- | --- |
| CCCCC(=CC[O])c1ccc(C(N)=O)c(S)c1 | CCCCC(=CC[O-])c1ccc(C(N)=O)c(S)c1 | 56.3 |
| CCCCC(=CCO)c1ccc(C(N)=O)c([S])c1 | CCCCC(=CCO)c1ccc(C(N)=O)c([S-])c1 | 71.7 |
| CCCCC1(F)c2cccnc2CCC(C(F)F)C1[N]OC(C)=O | CCCCC1(F)c2cccnc2CCC(C(F)F)C1[N-]OC(C)=O | 46.6 |
| [CH2]C(=O)ONC1C(C(F)F)CCc2ncccc2C1(F)CCCC | [CH2-]C(=O)ONC1C(C(F)F)CCc2ncccc2C1(F)CCCC | 57.4 |
| CCCCCC(C)(C)c1nc(C(=O)OC)ncc1B([O])O | CCCCCC(C)(C)c1nc(C(=O)OC)ncc1B([O-])O | 85.8 |